# Reaction enthalpies from bond strengths, calculated (gas phase, 298.15 K, bond dissociation enthalpies in kJ/mol, ±2 kJ/mol)

CC(C)N1CCC(Br)CC1 + ammonia, N -> methylamine, CN + CCN1CCC(Br)CC1
Broken: C-C in CC(C)N1CCC(Br)CC1 339.8, N-H in ammonia, N 448.6
Formed: C-N in methylamine, CN 352.4, C-H in CCN1CCC(Br)CC1 385.1
ΔH = 788.4 - 737.5 = 50.9 kJ/mol